**Bonds broken and formed, computed (isolated molecules, 298.15 K, bond dissociation enthalpies in kJ/mol, ±2 kJ/mol)**

O=C1CCC(O)N1 + chloromethane, CCl -> methane, C + O=C1NC(O)CC1Cl
Broken: H-C in O=C1CCC(O)N1 402, C-Cl in chloromethane, CCl 350
Formed: H-C in methane, C 438, C-Cl in O=C1NC(O)CC1Cl 330
ΔH = 752 - 768 = -16 kJ/mol

C=CN1CCCCC1=O + bromine, BrBr -> hydrogen bromide, Br + C=CN1CCC(Br)CC1=O
Broken: H-C in C=CN1CCCCC1=O 416, Br-Br in bromine, BrBr 192
Formed: H-Br in hydrogen bromide, Br 365, C-Br in C=CN1CCC(Br)CC1=O 296
ΔH = 608 - 661 = -53 kJ/mol